Calculated enthalpies of isomers (isolated molecules, 298.15 K):

C11H19BO2S2 (±1.1 kJ/mol)

isomer: enthalpy above the lowest of these (kJ/mol)
OB(O)[C@@H]1CC[C@@H]2CC[C@@]21S[C@H]1CCSC1: 0
OB(O)[C@@H]1CC[C@@H]2CC[C@@]21S[C@@H]1CCSC1: 2

C8H10F3NO2 (±1 kJ/mol)

CC(=O)[C@@H]1[C@@H]2C[C@@H]2N[C@@H]1OC(F)(F)F: 0
CC(=O)[C@@H]1[C@@H]2C[C@@H]2N[C@H]1OC(F)(F)F: 0

C16H26N2O2S2 (±1.3 kJ/mol)

C=C[C@@H]1O[C@@H](/C=N/O)C[C@@H]2CSCCC[C@@]3(S)NCCC[C@@]213: 10
C=C[C@@H]1O[C@@H](/C=N\O)C[C@H]2CSCCC[C@@]3(S)NCCC[C@]213: 15
C=C[C@@H]1O[C@@H](/C=N\O)C[C@@H]2CSCCC[C@@]3(S)NCCC[C@]213: 15
C=C[C@@H]1O[C@@H](/C=N\O)C[C@@H]2CSCCC[C@]3(S)NCCC[C@@]213: 0

C10H20N2 (±2 kJ/mol)

C1CCN[C@@H]2CCNC[C@H]2CC1: 15
CC(C)[C@@]12CCN[C@@H]1CCNC2: 0

C6H6F4 (±0.8 kJ/mol)

C=C(/C=C\CF)C(F)(F)F: 12
C=C(/C=C/CF)C(F)(F)F: 0

C7H13NS (±0.8 kJ/mol)

C1CN[C@@H]2SCC[C@@H]2C1: 0
C1CN[C@@H]2SCC[C@H]2C1: 11